**Computed deprotonation enthalpies (isolated molecules, 298.15 K, from a machine-learned potential, ±0.4 kcal/mol)**

CBO

ion formed: atom, deprotonation enthalpy (kcal/mol)
- CB[O-]: O, 360.6

CBOC(C)=O

- [CH2-]C(=O)OBC: C, 362.3

CBS

- CB[S-]: S, 343.2